**Proton affinities, calculated (gas phase, 298.15 K, ±1.8 kJ/mol)**

OC(Br)CC1CO1

ion formed	atom	proton affinity (kJ/mol)
OC(Br)CC1C[OH+]1	O	827.3

OCC(Br)Br

ion formed	atom	proton affinity (kJ/mol)
[OH2+]CC(Br)Br	O	756.1

OCCC(Br)CF

ion formed	atom	proton affinity (kJ/mol)
[OH2+]CCC(Br)CF	O	813.0